Conformers of C=C[C@H](S/C=C/S)C(C)C (computed, isolated molecules, atoms numbered as in the SMILES, hydrogens last, from a machine-learned potential, ±0.004 eV)

conformer,shape,relative energy (eV)
1,C1-C2-C3-S4 -105°; C2-C3-S4-C5 72°; C3-S4-C5-C6 -111°; C5-C6-S7-H17 1°; C2-C3-C8-C9 -53°,0.000
2,C1-C2-C3-S4 -115°; C2-C3-S4-C5 68°; C3-S4-C5-C6 140°; C5-C6-S7-H17 145°; C2-C3-C8-C9 65°,0.000
3,C1-C2-C3-S4 -113°; C2-C3-S4-C5 68°; C3-S4-C5-C6 132°; C5-C6-S7-H17 -3°; C2-C3-C8-C9 -167°,0.006
4,C1-C2-C3-S4 -113°; C2-C3-S4-C5 62°; C3-S4-C5-C6 151°; C5-C6-S7-H17 -135°; C2-C3-C8-C9 -178°,0.007
5,C1-C2-C3-S4 -116°; C2-C3-S4-C5 68°; C3-S4-C5-C6 157°; C5-C6-S7-H17 -130°; C2-C3-C8-C9 -168°,0.035